Conformers, calculated (gas phase, atoms numbered as in the SMILES, hydrogens last, ±0.004 eV):

O=C(O[C@@H]1CSC[C@H]2NCNCC[C@@H]21)[C@@H]1CCON1:

conformer,shape,energy above the lowest (eV)
1,O1-C2-O3-C4 -4°; C2-O3-C4-C5 -75°; O1-C2-C15-C16 127°; O3 on C4 axial; N9 on C8 equatorial; C13 on C14 equatorial,0.000
2,O1-C2-O3-C4 1°; C2-O3-C4-C5 -162°; O1-C2-C15-C16 -25°,0.033
3,O1-C2-O3-C4 -2°; C2-O3-C4-C5 -164°; O1-C2-C15-C16 124°,0.067
4,O1-C2-O3-C4 -1°; C2-O3-C4-C5 -160°; O1-C2-C15-C16 124°,0.106

O=C(O[C@@H]1CSc2cncnc21)c1ccnnn1:

conformer,shape,energy above the lowest (eV)
1,O1-C2-O3-C4 6°; C2-O3-C4-C5 -151°; O1-C2-C13-C14 -6°,0.000
2,O1-C2-O3-C4 2°; C2-O3-C4-C5 -81°; O1-C2-C13-C14 -3°,0.001
3,O1-C2-O3-C4 2°; C2-O3-C4-C5 -79°; O1-C2-C13-C14 -173°,0.035
4,O1-C2-O3-C4 0°; C2-O3-C4-C5 -80°; O1-C2-C13-C14 -6°,0.035
5,O1-C2-O3-C4 3°; C2-O3-C4-C5 -137°; O1-C2-C13-C14 -9°,0.037

O=C(O[C@@H]1Cc2c[nH]cc2CCO1)[C@@H]1CC[C@@H]2SCC[C@@H]2N1:

conformer,shape,energy above the lowest (eV)
1,O1-C2-O3-C4 4°; C2-O3-C4-C5 -145°; O1-C2-C14-C15 141°,0.000
2,O1-C2-O3-C4 0°; C2-O3-C4-C5 -82°; O1-C2-C14-C15 100°; hydrogen bond N22-H···O1 2.18 Å,0.025
3,O1-C2-O3-C4 5°; C2-O3-C4-C5 -153°; O1-C2-C14-C15 103°; hydrogen bond N22-H···O1 2.19 Å,0.030
4,O1-C2-O3-C4 4°; C2-O3-C4-C5 -85°; O1-C2-C14-C15 -15°,0.038
5,O1-C2-O3-C4 3°; C2-O3-C4-C5 -146°; O1-C2-C14-C15 106°; hydrogen bond N22-H···O1 2.17 Å,0.063

O=C(O[C@@H]1Cc2c[nH]cc2CCO1)[C@@H]1CC[C@H]2SCC[C@@H]2N1:

conformer,shape,energy above the lowest (eV)
1,O1-C2-O3-C4 5°; C2-O3-C4-C5 -161°; O1-C2-C14-C15 97°; C2 on C14 equatorial; S18 on C17 equatorial; C20 on C21 equatorial,0.000
2,O1-C2-O3-C4 4°; C2-O3-C4-C5 -161°; O1-C2-C14-C15 -91°; C2 on C14 equatorial; S18 on C17 equatorial; C20 on C21 equatorial,0.018
3,O1-C2-O3-C4 0°; C2-O3-C4-C5 -84°; O1-C2-C14-C15 88°; C2 on C14 equatorial; S18 on C17 equatorial; C20 on C21 equatorial,0.045
4,O1-C2-O3-C4 0°; C2-O3-C4-C5 -87°; O1-C2-C14-C15 -97°; C2 on C14 equatorial; S18 on C17 equatorial; C20 on C21 equatorial,0.072
5,O1-C2-O3-C4 -5°; C2-O3-C4-C5 61°; O1-C2-C14-C15 94°; C2 on C14 equatorial; S18 on C17 equatorial; C20 on C21 equatorial,0.146

O=C(O[C@@H]1Cc2c[nH]cc2CCO1)[C@@H]1CC[C@H]2SCC[C@H]2N1:

conformer,shape,energy above the lowest (eV)
1,O1-C2-O3-C4 2°; C2-O3-C4-C5 -141°; O1-C2-C14-C15 -92°; C2 on C14 equatorial; S18 on C17 equatorial; C20 on C21 axial,0.000
2,O1-C2-O3-C4 3°; C2-O3-C4-C5 -84°; O1-C2-C14-C15 91°; C2 on C14 equatorial; S18 on C17 equatorial; C20 on C21 axial,0.043
3,O1-C2-O3-C4 1°; C2-O3-C4-C5 -82°; O1-C2-C14-C15 -90°; C2 on C14 equatorial; S18 on C17 equatorial; C20 on C21 axial,0.079
4,O1-C2-O3-C4 5°; C2-O3-C4-C5 -164°; O1-C2-C14-C15 148°; C2 on C14 equatorial; S18 on C17 equatorial; C20 on C21 axial,0.113
5,O1-C2-O3-C4 5°; C2-O3-C4-C5 -166°; O1-C2-C14-C15 -16°; C2 on C14 equatorial; S18 on C17 equatorial; C20 on C21 axial,0.147

O=C(O[C@@H]1Cc2cc(Cc3nccnn3)ccc21)c1ccccc1:

conformer,shape,energy above the lowest (eV)
1,O1-C2-O3-C4 0°; C2-O3-C4-C5 172°; C7-C8-C9-C10 80°; C8-C9-C10-N11 84°; O1-C2-C19-C20 179°,0.000
2,O1-C2-O3-C4 0°; C2-O3-C4-C5 172°; C7-C8-C9-C10 86°; C8-C9-C10-N11 82°; O1-C2-C19-C20 -179°,0.001
3,O1-C2-O3-C4 0°; C2-O3-C4-C5 172°; C7-C8-C9-C10 68°; C8-C9-C10-N11 85°; O1-C2-C19-C20 -180°,0.003
4,O1-C2-O3-C4 0°; C2-O3-C4-C5 -80°; C7-C8-C9-C10 -99°; C8-C9-C10-N11 81°; O1-C2-C19-C20 176°,0.023
5,O1-C2-O3-C4 -1°; C2-O3-C4-C5 -78°; C7-C8-C9-C10 86°; C8-C9-C10-N11 -84°; O1-C2-C19-C20 178°,0.024